Spiral of single atoms of C and H, C14H14, computed:

Start (Å):
C (-1.11, -0.12, 0.01); H (-0.84, -1.01, -0.02); C (0.11, -1.54, -0.07); H (1.13, -1.26, -0.06); C (1.79, -0.57, 0.03); H (1.91, 0.34, -0.04); C (1.71, 1.38, 0.05); H (1.04, 2.05, 0.01); C (-0.02, 2.37, 0.13); H (-0.91, 2.25, -0.01); C (-1.87, 1.96, 0.01); H (-2.54, 1.17, 0.01); C (-2.86, 0.13, 0.08); H (-2.91, -0.73, 0.01); C (-2.62, -1.78, -0.04); H (-1.89, -2.47, 0.03); C (-1.12, -2.99, -0.01); H (-0.21, -3.34, 0.01); C (0.87, -3.39, 0.03); H (1.93, -3.13, -0.04); C (2.57, -2.47, -0.07); H (3.31, -1.80, 0.05); C (3.75, -0.80, 0.01); H (3.87, 0.25, 0.00); C (3.87, 1.13, 0.08); H (3.54, 2.07, 0.07); C (2.93, 2.74, -0.07); H (2.25, 3.70, 0.01)

Relaxed: 4 C3H3 and C2H2
Energy released: 1907 kcal/mol, ±2%

Relaxed positions (Å):
C (-2.06, -0.17, -0.31); H (-1.14, -0.21, -0.86); C (-0.99, -3.12, 0.80); H (-1.21, -2.47, 1.63); C (3.46, -1.78, -0.17); H (2.69, 0.63, -0.79); C (2.89, 1.68, -0.63); H (0.65, 3.51, -0.17); C (-0.23, 3.40, 0.46); H (-1.17, 2.73, 0.10); C (-1.17, 3.35, 1.29); H (-2.86, 1.15, 1.39); C (-2.79, 0.39, 0.63); H (-3.65, -1.72, 0.30); C (-3.38, -0.73, -0.07); H (-1.66, -3.22, -1.40); C (-0.89, -3.28, -0.64); H (-0.38, -5.33, 0.59); C (-0.64, -4.31, 0.36); H (1.37, -2.44, -0.83); C (2.34, -2.12, -0.53); H (5.39, -2.10, 0.70); C (4.72, -1.39, 0.23); H (5.05, -0.38, 0.09); C (3.45, 2.61, 0.10); H (4.05, 2.87, 0.96); C (2.73, 3.05, -1.07); H (3.09, 3.54, -1.97)


Spiral of single atoms of C and N, C12N16:

Start (Å):
C -0.48 1.02 0.02
C -1.54 -0.09 -0.02
C 0.22 -2.29 0.03
C 1.60 -1.99 0.05
C 2.70 -0.85 -0.05
N 2.93 0.55 0.06
C 2.51 2.03 0.02
N 1.39 3.20 0.06
N 0.06 3.76 0.05
N -1.50 3.64 -0.01
C -2.90 3.01 0.03
N -3.80 1.75 0.12
N -4.49 0.28 -0.01
N -4.42 -1.18 -0.06
N -4.10 -2.68 0.04
N -3.07 -3.97 0.08
C -1.69 -4.75 0.03
N -0.20 -5.10 -0.00
N 1.41 -5.23 -0.04
C 2.82 -4.76 0.10
C 4.20 -3.83 0.00
N 5.09 -2.67 0.05
N 5.72 -1.35 -0.04
N 5.93 0.27 0.08
N 5.81 1.83 0.02
N 5.37 3.22 0.16
C 4.38 4.60 0.04
C 3.35 5.69 0.02

Relaxed: C7N5, C3N8 and C2N3
Energy released: 5359 kJ/mol, ±2%

Relaxed positions (Å):
C (1.31, -1.76, -2.51); C (0.16, -2.37, -2.11); C (0.69, -1.46, -1.25); C (0.76, -0.71, -0.11); C (0.86, 0.06, 0.82); N (0.98, 0.81, 1.90); C (1.01, 2.03, 1.97); N (0.81, 3.21, 2.25); N (1.86, 4.15, 2.21); N (1.48, 5.31, 1.99); C (0.14, 5.54, 1.76); N (-0.94, 5.88, 1.54); N (-2.46, -1.04, -0.36); N (-2.74, -2.12, -0.16); N (-3.19, -3.28, 0.01); N (-2.33, -4.09, 0.81); C (-1.15, -3.79, 1.02); N (-0.04, -3.51, 1.47); N (1.07, -4.01, 0.75); C (2.14, -3.41, 0.78); C (3.36, -2.98, 0.80); N (3.85, -2.10, -0.02); N (4.44, -1.35, -0.63); N (4.14, -0.45, -3.64); N (3.50, 0.36, -3.22); N (2.68, 1.32, -2.97); C (2.60, 1.70, -1.72); C (2.32, 2.16, -0.55)

Heated to 2200 K, 1.5 ps at each temperature: C8N3, C3N2, 5 N2 and CN